## Proton affinities of N#CCCOCc1ccc(C(F)(F)F)cc1 (computed, isolated molecules, 298.15 K, machine-learned potential, ±3 kJ/mol)

ion formed	atom	proton affinity (kJ/mol)
[NH+]#CCCOCc1ccc(C(F)(F)F)cc1	N	821.2
N#CCC[OH+]Cc1ccc(C(F)(F)F)cc1	O	788.2